Computed reaction energies (isolated molecules, 298.15 K, ±0.03 eV)

reaction: type | ΔH (eV) | ΔG (eV) | log10 K
CCCC(=O)N(C)CC(C)(C)C + ClCl (chlorine) -> CCCC(=O)N(C)C(Cl)C(C)(C)C + Cl (hydrogen chloride): chlorination of a saturated carbon | -1.319 | -1.281 | 21.7
CCCC(=O)N(C)CC(C)(C)C + ClCl (chlorine) -> CC(Cl)CC(=O)N(C)CC(C)(C)C + Cl (hydrogen chloride): chlorination of a saturated carbon | -1.386 | -1.353 | 22.9
CCCC(=O)N(C)CC(C)(C)C + C (methane) -> CCCC (butane) + CN(C=O)CC(C)(C)C: exchange of groups with methane | 0.287 | 0.193 | -3.3
CCCC(=O)N(C)CC(C)(C)C + O (water) -> CCCC(=O)O + CNCC(C)(C)C: hydrolysis of the C(=O)-N bond | 0.242 | 0.134 | -2.3
CCCC(=O)N(C)CC(C)=O + C#N (hydrogen cyanide) -> CCCC(=O)N(C)CC(C)(O)C#N: addition of hydrogen cyanide to the carbonyl group | -0.621 | -0.079 | 1.3
CCCC(=O)N(C)CC(C)=O + CO (methanol) -> CCCC(=O)N(C)CC(C)(O)OC: addition of methanol to the carbonyl group | -0.465 | 0.148 | -2.5
CCCC(=O)N(C)CC(C)=O + O (water) -> CCCC(=O)O + CNCC(C)=O: hydrolysis of the C(=O)-N bond | 0.246 | 0.159 | -2.7
CCCC(=O)N(C)CC(C)=O + ClCl (chlorine) -> CCCC(=O)N(C)C(Cl)C(C)=O + Cl (hydrogen chloride): chlorination of a saturated carbon | -1.230 | -1.222 | 20.7
CCCC(=O)N(C)CC(C)=O + O (water) -> CCCC(=O)N(C)CC(C)(O)O: hydration of the carbonyl group | -0.365 | 0.186 | -3.1
CCCC(=O)N(C)CC(C)=O + ClCl (chlorine) -> CC(=O)CN(C)C(=O)CC(C)Cl + Cl (hydrogen chloride): chlorination of a saturated carbon | -1.380 | -1.342 | 22.7
CCCC(=O)N(C)CC(C)=O + C (methane) -> CC(C)=O (acetone) + CCCC(=O)N(C)C: exchange of groups with methane | 0.200 | 0.065 | -1.1
CCCC(=O)N(C)CC(C)=O + NO (hydroxylamine) -> CCCC(=O)N(C)CC(C)=NO + O (water): oxime formation | -0.473 | -0.414 | 7.0